Geometry, computed (isolated molecules, Å, at the energy minimum)

31
C11H11N5O3S
H 3.8703 1.0975 -1.5191
C 2.2455 0.6015 -0.1959
O -1.2542 1.2699 -3.0518
S 2.2461 2.7238 -2.0431
O -1.5610 -2.4186 4.3404
H 2.4901 0.3889 -2.3473
N -1.1344 2.2513 -4.0331
H 0.6007 1.9190 0.1333
N -0.4930 -0.6975 1.4488
C -0.1752 1.3116 -2.2467
H 0.9371 0.5791 2.2131
C 0.6740 2.2876 -2.6705
N -0.5645 -1.5412 4.8369
C 0.3860 0.2227 1.3409
C -2.6169 -2.9954 2.2314
H -1.1689 0.2279 -0.7548
N -0.1073 -0.8683 3.8794
C -1.6407 -2.1990 3.0308
H 0.3314 3.6385 -4.4463
C 0.7420 0.8376 0.0256
O -3.3286 -3.8290 2.7465
C 2.7821 1.0669 -1.5463
H 2.4579 -0.4676 -0.1009
H -3.2302 -3.1728 0.3083
C -0.7396 -1.2288 2.7087
H 2.7904 1.1089 0.6021
C 0.0083 2.8377 -3.8023
C -0.1471 0.3462 -1.1142
H 0.1762 -0.6409 -1.4559
N -2.6036 -2.6799 0.9172
H -1.9729 -1.9772 0.5649
SMILES: NC(=O)c1onnc1/N=C/[C@H]1CCSc2cnoc2C1

16
C7H8O
H -2.1386 0.9279 0.8029
C -0.4292 -0.2994 -0.8200
C -0.2796 -0.2406 0.6519
O -1.5117 -0.3444 -1.3621
C 0.8512 -0.3469 -1.6481
H 0.5735 -0.2593 -2.6960
C 1.8107 0.6860 -1.2707
H -2.0483 -1.5390 0.8891
H -1.0585 1.0454 2.2821
H 3.2621 2.3185 -0.6685
C -1.3675 0.4847 1.4142
H -0.9611 -1.4727 2.3661
H 1.3015 -1.3319 -1.4973
H 0.7267 -0.1834 1.0367
C 2.5809 1.5529 -0.9440
C -1.3121 -0.9977 1.4636
SMILES: C#CCC(=O)C1CC1

24
C9H8N4O3
H -2.2555 0.3661 -1.1934
C -0.4156 0.2849 -0.0851
O 3.5655 0.2972 2.1926
C 2.8167 2.5558 1.9907
H -1.7195 -2.7136 -3.7712
H 3.7521 2.7595 2.5000
N -0.7732 2.9640 0.0685
N -1.6564 2.2418 -0.5647
H 1.6702 -0.4735 1.0622
O -0.1552 -1.0578 -0.0889
N 1.6105 0.5305 1.1476
C 0.5069 1.1099 0.5734
H -3.1570 -4.0265 -1.8528
O -0.8238 -1.7550 -2.1674
C 2.7227 1.0740 1.8049
C -2.4016 -3.2740 -1.7181
C -0.9816 -1.8359 -0.8299
N 0.3021 2.4194 0.6352
C -1.9235 -2.7354 -0.4757
H 2.7775 3.0664 1.0317
H 1.9719 2.9241 2.5674
C -1.4925 0.9065 -0.6518
C -1.7120 -2.6488 -2.7000
H -2.2288 -2.9793 0.5249
SMILES: CC(=O)Nc1nnncc1Oc1ccco1

18
C3H10BNO2Si
O -2.2970 1.1938 -0.5630
Si 1.9093 -1.4632 -0.7775
C 0.0946 0.5132 -0.0017
H 2.9179 -1.7680 -1.8102
H 2.0296 0.9757 -0.7716
H -1.6208 0.8318 1.8427
B -1.3764 0.1975 -0.5247
H -0.3506 0.5465 3.0537
H -0.6264 2.1681 2.4457
H -1.0333 -1.6857 -0.9455
C 1.2236 0.2707 -0.9787
N 0.4202 0.9144 1.1677
O -1.7328 -1.0311 -0.9962
H 2.4873 -1.6360 0.5648
H -3.1308 0.8897 -0.9312
C -0.6156 1.1159 2.1640
H 0.8046 -2.4454 -0.9271
H 0.8967 0.4120 -2.0113
SMILES: C/N=C(/C[SiH3])B(O)O

24
C9H11ClN2O
N 1.5431 -0.9997 -0.2722
H -2.5500 -1.6808 -1.0635
H 0.2775 -2.6114 -0.3451
C -0.8547 -0.8165 -0.0746
C 0.5177 1.1293 0.0506
H -1.9849 1.7658 1.3271
C 4.0523 0.0610 -0.5226
H -2.1617 -2.4202 0.4874
O -3.1672 0.7302 -0.0126
H 4.9386 0.6859 -0.4560
C 0.3182 -1.5332 -0.2366
H -4.2291 -0.9032 0.5011
H 2.9664 1.8507 -0.2351
C -0.7444 0.5729 0.0715
H 3.9524 -0.3190 -1.5409
H -1.9479 2.2938 -0.3561
N 2.9113 0.8554 -0.1210
H -2.9909 -0.4366 1.6829
C -3.2101 -0.5413 0.6132
H 4.1678 -0.7911 0.1417
C 1.6581 0.3202 -0.1265
Cl 0.7219 2.8418 0.2487
C -1.9740 1.4159 0.2861
C -2.2102 -1.4701 -0.0475
SMILES: CNc1ncc2c(c1Cl)COCC2

24
C10H10O3S
C 1.2045 -1.3365 -1.1553
C 1.5923 0.8678 0.4856
C 2.2502 -0.5500 -1.2527
H 2.7902 0.3822 2.1832
H 2.9760 -0.6719 -2.0424
C 0.9003 1.2764 2.7396
H 1.0954 1.2297 3.8013
S -1.3096 -1.4258 -2.0644
O -0.9745 -0.1706 -2.6669
H -2.6462 -2.0522 -0.2299
H -2.0513 -0.3610 -0.1000
H -1.4584 2.3003 0.5324
C 1.8531 0.7991 1.8441
C -0.5370 1.8715 0.9020
O -1.8162 -2.5047 -2.8593
H 0.2244 1.4335 -1.0695
H -3.3718 -0.7736 -1.2407
H -0.0311 -2.9996 -0.7129
H -1.0311 2.1827 2.9693
C -0.2949 1.8100 2.2720
C 0.4060 1.4006 -0.0042
O 2.5868 0.4472 -0.3883
C -2.4601 -1.1219 -0.7597
C 0.1031 -2.0332 -1.1832
SMILES: CS(=O)(=O)C=C=COc1ccccc1